## Proton affinities of C=C(C)CNC(=O)C(N)P(C)C, calculated (gas phase, 298.15 K, ±2 kJ/mol)

ion formed                   atom  proton affinity (kJ/mol)
C=C(C)CNC(=O)C(N)[PH+](C)C   P     971
C=C(C)CNC(=[OH+])C(N)P(C)C   O     944
C=C(C)CNC(=O)C([NH3+])P(C)C  N     941